Bond dissociation enthalpies (computed, gas phase, 298.15 K, ±0.02 eV):

CC(=O)OCN=CCC(C)(C)C

bond: radicals formed | bond dissociation enthalpy (eV)
- C-N: [CH2]OC(C)=O + CC(C)(C)CC=[N] | 3.313
- C-C: [CH2]C=NCOC(C)=O + tert-butyl radical (C[C](C)C) | 3.336
- C-O: CC([O])=O + [CH2]N=CCC(C)(C)C | 3.432
- C-H: CC(=O)O[CH]N=CCC(C)(C)C + hydrogen atom ([H]) | 3.781
- C-C: C[C](C)CC=NCOC(C)=O + methyl radical ([CH3]) | 3.785
- C-H: CC(=O)OCN=C[CH]C(C)(C)C + hydrogen atom ([H]) | 3.910
- C-C: [CH]=NCOC(C)=O + [CH2]C(C)(C)C | 4.023
- C-C: methyl radical ([CH3]) + CC(C)(C)CC=NCO[C]=O | 4.107
- C-H: CC(=O)OCN=[C]CC(C)(C)C + hydrogen atom ([H]) | 4.226
- C-O: acetyl radical (C[C]=O) + CC(C)(C)CC=NC[O] | 4.263
- C-H: [CH2]C(=O)OCN=CCC(C)(C)C + hydrogen atom ([H]) | 4.318
- C-H: [CH2]C(C)(C)CC=NCOC(C)=O + hydrogen atom ([H]) | 4.422

CC(Cc1ccccc1)OS(C)(=O)=O

- C-S: CC(Cc1ccccc1)O[S](=O)=O + methyl radical ([CH3]) | 3.423
- C-C: C[CH]OS(C)(=O)=O + benzyl radical ([CH2]c1ccccc1) | 3.471
- O-S: CC([O])Cc1ccccc1 + C[S](=O)=O | 3.681
- C-H: CC([CH]c1ccccc1)OS(C)(=O)=O + hydrogen atom ([H]) | 3.943
- C-C: methyl radical ([CH3]) + CS(=O)(=O)O[CH]Cc1ccccc1 | 3.983
- C-O: C[CH]Cc1ccccc1 + CS([O])(=O)=O | 4.010
- C-H: C[C](Cc1ccccc1)OS(C)(=O)=O + hydrogen atom ([H]) | 4.290
- C-H: [CH2]C(Cc1ccccc1)OS(C)(=O)=O + hydrogen atom ([H]) | 4.486
- C-H: [CH2]S(=O)(=O)OC(C)Cc1ccccc1 + hydrogen atom ([H]) | 4.521
- C-C: [CH2]C(C)OS(C)(=O)=O + phenyl radical ([c]1ccccc1) | 4.621
- C-H: CC(Cc1[c]cccc1)OS(C)(=O)=O + hydrogen atom ([H]) | 4.877
- C-H: CC(Cc1c[c]ccc1)OS(C)(=O)=O + hydrogen atom ([H]) | 4.889
- C-H: CC(Cc1cc[c]cc1)OS(C)(=O)=O + hydrogen atom ([H]) | 4.903